## Geometry (calculated, gas phase, Å, at the energy minimum)

24
C10H12O2
H 2.497 1.449 -1.072
H -0.918 1.557 1.664
H -4.207 1.150 1.254
C 1.803 0.656 -0.823
H -0.686 -2.156 0.016
H -2.243 -0.598 1.415
H 4.108 -0.920 0.637
H 1.731 -2.588 0.100
H 4.337 -0.078 -0.893
C -0.484 -0.098 -0.562
C -2.010 1.490 1.558
H -2.191 1.081 -1.123
C 0.434 0.903 -0.868
H 0.077 1.885 -1.152
C -1.965 0.166 -0.573
C -2.558 0.283 0.838
H -2.497 -0.647 -1.065
H 4.020 -1.813 -0.875
O -3.954 0.348 0.776
C 1.374 -1.601 -0.167
C 3.772 -0.865 -0.399
C 0.008 -1.357 -0.212
C 2.295 -0.597 -0.469
O -2.742 2.349 1.995

Structure: Cc1ccc(C[C@H](O)C=O)cc1